Bond lengths and angles (computed, gas phase, atoms numbered as in the SMILES, hydrogens last)

**COC[C@@H]1CC[C@H](CCl)C1=O**

| bond | length (Å) |
| --- | --- |
| C1-O2 | 1.410 |
| O2-C3 | 1.413 |
| C3-C4 | 1.516 |
| C4-C5 | 1.533 |
| C5-C6 | 1.537 |
| C6-C7 | 1.527 |
| C7-C8 | 1.509 |
| C8-Cl9 | 1.788 |
| C7-C10 | 1.525 |
| C10=O11 | 1.206 |
| C10-C4 | 1.528 |

| angle | value (degrees) |
| --- | --- |
| C1-O2-C3 | 111.6 |
| O2-C3-C4 | 108.3 |
| C3-C4-C5 | 114.7 |
| C3-C4-C10 | 108.6 |
| C5-C4-C10 | 104.4 |
| C4-C5-C6 | 105.5 |
| C5-C6-C7 | 104.3 |
| C6-C7-C8 | 116.5 |
| C6-C7-C10 | 103.8 |
| C8-C7-C10 | 110.8 |
| C7-C8-Cl9 | 111.0 |
| C7-C10-O11 | 125.5 |
| C7-C10-C4 | 109.5 |
| O11-C10-C4 | 125.0 |

**COC[C@@H]1CC[C@H](CF)C1=O**

| bond | length (Å) |
| --- | --- |
| C1-O2 | 1.410 |
| O2-C3 | 1.413 |
| C3-C4 | 1.516 |
| C4-C5 | 1.533 |
| C5-C6 | 1.538 |
| C6-C7 | 1.527 |
| C7-C8 | 1.506 |
| C8-F9 | 1.390 |
| C7-C10 | 1.522 |
| C10=O11 | 1.207 |
| C10-C4 | 1.528 |

| angle | value (degrees) |
| --- | --- |
| C1-O2-C3 | 111.4 |
| O2-C3-C4 | 108.4 |
| C3-C4-C5 | 114.7 |
| C3-C4-C10 | 108.7 |
| C5-C4-C10 | 104.5 |
| C4-C5-C6 | 105.5 |
| C5-C6-C7 | 104.4 |
| C6-C7-C8 | 116.1 |
| C6-C7-C10 | 104.0 |
| C8-C7-C10 | 111.4 |
| C7-C8-F9 | 109.5 |
| C7-C10-O11 | 125.6 |
| C7-C10-C4 | 109.5 |
| O11-C10-C4 | 124.9 |

**COC[C@@H]1CC[C@@H](Cc2ccccc2)C1=O**

| bond | length (Å) |
| --- | --- |
| C1-O2 | 1.408 |
| O2-C3 | 1.412 |
| C3-C4 | 1.510 |
| C4-C5 | 1.529 |
| C5-C6 | 1.534 |
| C6-C7 | 1.529 |
| C7-C8 | 1.530 |
| C8-C9 | 1.506 |
| C9:C10 | 1.395 |
| C10:C11 | 1.391 |
| C11:C12 | 1.390 |
| C12:C13 | 1.391 |
| C13:C14 | 1.391 |
| C7-C15 | 1.522 |
| C15=O16 | 1.207 |
| C15-C4 | 1.526 |
| C14:C9 | 1.397 |

| angle | value (degrees) |
| --- | --- |
| C1-O2-C3 | 111.5 |
| O2-C3-C4 | 108.1 |
| C3-C4-C5 | 116.8 |
| C3-C4-C15 | 111.5 |
| C5-C4-C15 | 104.1 |
| C4-C5-C6 | 103.8 |
| C5-C6-C7 | 103.8 |
| C6-C7-C8 | 117.9 |
| C6-C7-C15 | 103.5 |
| C8-C7-C15 | 113.8 |
| C7-C8-C9 | 113.7 |
| C8-C9-C10 | 120.7 |
| C8-C9-C14 | 120.8 |
| C10-C9-C14 | 118.5 |

**COC[C@@H]1CC[C@@H](N(C)C)C1=O**

| bond | length (Å) |
| --- | --- |
| C1-O2 | 1.409 |
| O2-C3 | 1.412 |
| C3-C4 | 1.510 |
| C4-C5 | 1.531 |
| C5-C6 | 1.532 |
| C6-C7 | 1.530 |
| C7-N8 | 1.449 |
| N8-C9 | 1.455 |
| N8-C10 | 1.456 |
| C7-C11 | 1.533 |
| C11=O12 | 1.208 |
| C11-C4 | 1.526 |

| angle | value (degrees) |
| --- | --- |
| C1-O2-C3 | 111.5 |
| O2-C3-C4 | 108.0 |
| C3-C4-C5 | 116.7 |
| C3-C4-C11 | 111.3 |
| C5-C4-C11 | 104.1 |
| C4-C5-C6 | 104.0 |
| C5-C6-C7 | 103.6 |
| C6-C7-N8 | 115.7 |
| C6-C7-C11 | 103.0 |
| N8-C7-C11 | 117.5 |
| C7-N8-C9 | 113.7 |
| C7-N8-C10 | 112.6 |
| C9-N8-C10 | 110.5 |
| C7-C11-O12 | 126.1 |

**COC[C@@H]1CC[C@H](N(C)C)C1=O**

| bond | length (Å) |
| --- | --- |
| C1-O2 | 1.410 |
| O2-C3 | 1.413 |
| C3-C4 | 1.515 |
| C4-C5 | 1.536 |
| C5-C6 | 1.535 |
| C6-C7 | 1.529 |
| C7-N8 | 1.448 |
| N8-C9 | 1.456 |
| N8-C10 | 1.455 |
| C7-C11 | 1.532 |
| C11=O12 | 1.208 |
| C11-C4 | 1.528 |

| angle | value (degrees) |
| --- | --- |
| C1-O2-C3 | 111.4 |
| O2-C3-C4 | 108.5 |
| C3-C4-C5 | 114.7 |
| C3-C4-C11 | 109.1 |
| C5-C4-C11 | 104.4 |
| C4-C5-C6 | 105.4 |
| C5-C6-C7 | 104.3 |
| C6-C7-N8 | 115.4 |
| C6-C7-C11 | 103.2 |
| N8-C7-C11 | 117.3 |
| C7-N8-C9 | 113.8 |
| C7-N8-C10 | 112.8 |
| C9-N8-C10 | 110.7 |
| C7-C11-O12 | 126.0 |

**COC[C@@H]1CC[C@@H](OC(F)(F)F)C1=O**

| bond | length (Å) |
| --- | --- |
| C1-O2 | 1.411 |
| O2-C3 | 1.411 |
| C3-C4 | 1.512 |
| C4-C5 | 1.534 |
| C5-C6 | 1.535 |
| C6-C7 | 1.520 |
| C7-O8 | 1.424 |
| O8-C9 | 1.337 |
| C9-F10 | 1.319 |
| C9-F11 | 1.337 |
| C9-F12 | 1.342 |
| C7-C13 | 1.527 |
| C13=O14 | 1.201 |
| C13-C4 | 1.525 |

| angle | value (degrees) |
| --- | --- |
| C1-O2-C3 | 111.6 |
| O2-C3-C4 | 107.6 |
| C3-C4-C5 | 115.8 |
| C3-C4-C13 | 110.3 |
| C5-C4-C13 | 104.6 |
| C4-C5-C6 | 104.7 |
| C5-C6-C7 | 102.5 |
| C6-C7-O8 | 115.2 |
| C6-C7-C13 | 103.5 |
| O8-C7-C13 | 109.7 |
| C7-O8-C9 | 115.4 |
| O8-C9-F10 | 108.4 |
| O8-C9-F11 | 112.7 |
| O8-C9-F12 | 112.5 |